# Electron affinities of radicals, calculated (isolated molecules, 298.15 K, machine-learned potential, ±2 kJ/mol)

| radical | anion | electron affinity (kJ/mol) |
| --- | --- | --- |
| CC(=O)C1NCCC(SC2CCCC[N]2)O1 | CC(=O)C1NCCC(SC2CCCC[N-]2)O1 | 148.8 |
| CC(C)CC(C)[CH]C=O | CC(C)CC(C)[CH-]C=O | 174.2 |
| Cc1ccc(C2[C](C=O)NC2=O)cc1 | Cc1ccc(C2C(=O)N[C-]2C=O)cc1 | 181.7 |
| NCCPC[O] | NCCPC[O-] | 213.4 |
| [CH2]C(=O)C1NCCC(SC2CCCCN2)O1 | [CH2-]C(=O)C1NCCC(SC2CCCCN2)O1 | 219.7 |
| [CH2]C(=O)SCc1ccc(OC)cc1 | [CH2-]C(=O)SCc1ccc(OC)cc1 | 220.2 |
| c1cc2c(c([N]c3csnn3)c1)CCCC2 | c1cc2c(c([N-]c3csnn3)c1)CCCC2 | 224.0 |
| Cc1ccc([C]2C(=O)NC2C=O)cc1 | Cc1ccc([C-]2C(=O)NC2C=O)cc1 | 225.1 |
| [CH2]C(=O)Oc1ccc(F)s1 | [CH2-]C(=O)Oc1ccc(F)s1 | 230.9 |
| CN(C)OC(=O)[CH]C(=O)O | CN(C)OC(=O)[CH-]C(=O)O | 297.8 |
| [NH]C(=O)CC=CCCl | [NH-]C(=O)CC=CCCl | 305.9 |
| Cc1ccc(C2C(=O)[N]C2C=O)cc1 | Cc1ccc(C2C(=O)[N-]C2C=O)cc1 | 328.7 |
| O=C[CH]C(=O)C=CC[N+](=O)[O-] | O=C[CH-]C(=O)C=CC[N+](=O)[O-] | 331.9 |
| Cc1cccc(S(=O)(=O)[N]CF)c1 | Cc1cccc(S(=O)(=O)[N-]CF)c1 | 344.0 |
| CN(C)OC(=O)CC([O])=O | CN(C)OC(=O)CC(=O)[O-] | 369.3 |